Computed conformers (isolated molecules, atoms numbered as in the SMILES, hydrogens last, from a machine-learned potential, ±0.004 eV):

C=CC(=C=O)Cc1ccc(N)cc1

{"conformer": "1", "shape": "C1-C2-C3-C4 -180°; C2-C3-C6-C7 -180°; C3-C6-C7-C8 -88°; C9-C10-N11-H21 27°", "delta_e_ev": 0.000}
{"conformer": "2", "shape": "C1-C2-C3-C4 -179°; C2-C3-C6-C7 179°; C3-C6-C7-C8 91°; C9-C10-N11-H21 27°", "delta_e_ev": 0.006}
{"conformer": "3", "shape": "C1-C2-C3-C4 -179°; C2-C3-C6-C7 -68°; C3-C6-C7-C8 141°; C9-C10-N11-H21 -156°", "delta_e_ev": 0.030}
{"conformer": "4", "shape": "C1-C2-C3-C4 180°; C2-C3-C6-C7 67°; C3-C6-C7-C8 40°; C9-C10-N11-H21 156°", "delta_e_ev": 0.031}

C=CCC(=C=O)B(O)O

{"conformer": "1", "shape": "C1-C2-C3-C4 -119°; C2-C3-C4-C5 -125°; C3-C4-B7-O8 170°; C4-B7-O8-H15 178°; C4-B7-O9-H16 -8°", "delta_e_ev": 0.000}
{"conformer": "2", "shape": "C1-C2-C3-C4 125°; C2-C3-C4-C5 -98°; C3-C4-B7-O8 2°; C4-B7-O8-H15 0°; C4-B7-O9-H16 -180°", "delta_e_ev": 0.103}
{"conformer": "3", "shape": "C1-C2-C3-C4 122°; C2-C3-C4-C5 -92°; C3-C4-B7-O8 1°; C4-B7-O8-H15 179°; C4-B7-O9-H16 -179°", "delta_e_ev": 0.173}
{"conformer": "4", "shape": "C1-C2-C3-C4 -115°; C2-C3-C4-C5 -99°; C3-C4-B7-O8 5°; C4-B7-O8-H15 -179°; C4-B7-O9-H16 -178°", "delta_e_ev": 0.179}

16
C=CCC(=C=O)B(O)O conformer 1, 0.000 eV
C -1.5371 0.5855 1.8737
C -1.1340 0.9354 0.6513
C -1.1037 -0.0006 -0.5208
C 0.3038 -0.1663 -1.0806
C 0.5222 0.0684 -2.3606
O 0.7223 0.2784 -3.4814
B 1.5196 -0.6350 -0.2467
O 2.6804 -0.9454 -0.8928
O 1.4700 -0.7578 1.1115
H -1.8891 -0.4178 2.0801
H -1.5408 1.2928 2.6900
H -0.7845 1.9456 0.4685
H -1.4970 -0.9713 -0.2125
H -1.7675 0.3787 -1.2994
H 3.3732 -1.1861 -0.2748
H 0.6622 -0.4046 1.4945

16
C=CCC(=C=O)B(O)O conformer 2, 0.103 eV
C 2.6055 0.1652 1.0286
C 1.5667 -0.2227 0.2917
C 0.2065 -0.5221 0.8503
C -0.8933 0.2805 0.1682
C -1.3336 1.3845 0.7422
O -1.7312 2.3477 1.2454
B -1.5120 -0.0777 -1.1967
O -1.1400 -1.1917 -1.9016
O -2.4682 0.7342 -1.7298
H 2.5176 0.2849 2.1006
H 3.5658 0.3751 0.5814
H 1.6811 -0.3194 -0.7833
H 0.2096 -0.3428 1.9255
H -0.0221 -1.5847 0.7244
H -0.4720 -1.7235 -1.4698
H -2.7804 0.4123 -2.5770

16
C=CCC(=C=O)B(O)O conformer 3, 0.173 eV
C 2.8073 -0.4419 -0.5380
C 1.6694 -0.3165 0.1423
C 0.7012 0.8110 -0.0499
C -0.6931 0.3234 -0.4275
C -1.0135 0.2003 -1.7017
O -1.3006 0.1029 -2.8190
B -1.7556 -0.0782 0.6041
O -1.4066 0.0437 1.9236
O -2.9743 -0.5222 0.1623
H 3.0945 0.2879 -1.2841
H 3.4783 -1.2710 -0.3679
H 1.3958 -1.0605 0.8820
H 0.6018 1.3698 0.8810
H 1.0884 1.4989 -0.8020
H -2.0887 -0.2024 2.5481
H -3.6043 -0.7451 0.8467

16
C=CCC(=C=O)B(O)O conformer 4, 0.179 eV
C -2.1945 -1.3273 -0.1721
C -1.2681 -1.0087 0.7293
C -0.7452 0.3813 0.9382
C 0.7331 0.4913 0.5844
C 1.6429 0.4518 1.5383
O 2.4443 0.4260 2.3749
B 1.2367 0.6201 -0.8619
O 0.2853 0.7433 -1.8375
O 2.5883 0.6206 -1.0894
H -2.6280 -0.5725 -0.8148
H -2.5365 -2.3448 -0.2927
H -0.8328 -1.7837 1.3512
H -1.3008 1.0757 0.3091
H -0.9020 0.6835 1.9748
H 0.6254 0.8128 -2.7293
H 2.8519 0.7305 -2.0024

C=CCC(=C=O)C=C

{"conformer": "1", "shape": "C1-C2-C3-C4 -115°; C2-C3-C4-C5 12°; C3-C4-C7-C8 -1°", "delta_e_ev": 0.000}
{"conformer": "2", "shape": "C1-C2-C3-C4 -6°; C2-C3-C4-C5 105°; C3-C4-C7-C8 3°", "delta_e_ev": 0.002}
{"conformer": "3", "shape": "C1-C2-C3-C4 -126°; C2-C3-C4-C5 -109°; C3-C4-C7-C8 1°", "delta_e_ev": 0.013}
{"conformer": "4", "shape": "C1-C2-C3-C4 126°; C2-C3-C4-C5 -103°; C3-C4-C7-C8 2°", "delta_e_ev": 0.018}
{"conformer": "5", "shape": "C1-C2-C3-C4 8°; C2-C3-C4-C5 -109°; C3-C4-C7-C8 180°", "delta_e_ev": 0.091}

16
C=CCC(=C=O)C=C conformer 1, 0.000 eV
C 2.7643 -0.2736 -0.5385
C 1.5120 -0.2279 -0.9880
C 0.3920 0.4691 -0.2801
C -0.6907 -0.4746 0.1960
C -0.4676 -1.7795 0.1833
O -0.2813 -2.9264 0.1676
C -1.9656 0.0157 0.7041
C -2.2807 1.3122 0.8168
H 3.0451 0.2138 0.3860
H 3.5380 -0.7945 -1.0828
H 1.2575 -0.7307 -1.9149
H 0.7822 1.0354 0.5687
H -0.0773 1.1874 -0.9581
H -2.6894 -0.7315 1.0056
H -1.5923 2.0969 0.5377
H -3.2461 1.6082 1.1967

16
C=CCC(=C=O)C=C conformer 2, 0.002 eV
C 0.8675 1.7200 0.7273
C 1.2660 0.4923 1.0484
C 0.9483 -0.7611 0.2783
C -0.0033 -0.5851 -0.8798
C 0.4889 -0.5995 -2.1072
O 0.9292 -0.6207 -3.1828
C -1.4427 -0.4221 -0.7050
C -2.0572 -0.3486 0.4812
H 1.1500 2.5702 1.3304
H 0.2468 1.9008 -0.1395
H 1.8811 0.3457 1.9295
H 1.8838 -1.2010 -0.0745
H 0.5162 -1.5008 0.9586
H -2.0347 -0.3674 -1.6106
H -1.5099 -0.3765 1.4125
H -3.1300 -0.2462 0.5332

16
C=CCC(=C=O)C=C conformer 3, 0.013 eV
C -1.6694 0.5454 1.6901
C -0.5078 0.9105 1.1534
C -0.2552 1.0107 -0.3240
C 0.9494 0.2112 -0.7739
C 2.0354 0.8691 -1.1429
O 2.9825 1.4596 -1.4698
C 0.9545 -1.2462 -0.8342
C -0.0903 -2.0213 -0.5207
H -1.8074 0.5069 2.7606
H -2.5148 0.2777 1.0689
H 0.3267 1.1663 1.7967
H -0.1054 2.0589 -0.5907
H -1.1334 0.6665 -0.8747
H 1.8747 -1.7110 -1.1669
H -0.0161 -3.0945 -0.6056
H -1.0235 -1.6099 -0.1662

16
C=CCC(=C=O)C=C conformer 4, 0.018 eV
C -2.6267 0.0783 -0.5715
C -1.4207 -0.3150 -0.1670
C -0.1576 -0.0354 -0.9275
C 0.8860 0.6583 -0.0755
C 1.0650 1.9583 -0.2351
O 1.2179 3.0998 -0.3928
C 1.6706 -0.0478 0.9285
C 1.5819 -1.3600 1.1790
H -2.7575 0.6277 -1.4950
H -3.5126 -0.1376 0.0072
H -1.3155 -0.8553 0.7665
H 0.2835 -0.9682 -1.2885
H -0.3894 0.5660 -1.8066
H 2.3719 0.5485 1.4993
H 0.8982 -2.0042 0.6450
H 2.2050 -1.8136 1.9340